Reaction energies, computed (isolated molecules, 298.15 K, ±4 kJ/mol)

| reaction | type | reaction enthalpy (kJ/mol) | Gibbs energy of reaction (kJ/mol) |
| --- | --- | --- | --- |
| CC(=O)Nc1[nH]ccc1O + nitric acid, O[N+](=O)[O-] → CC(=O)Nc1[nH]cc([N+](=O)[O-])c1O + water, O | nitration of the aromatic ring with nitric acid | -148 | -138 |
| CC(=O)Nc1[nH]ccc1O + nitric acid, O[N+](=O)[O-] → CC(=O)Nc1[nH]c([N+](=O)[O-])cc1O + water, O | nitration of the aromatic ring with nitric acid | -132 | -128 |
| CC(=O)Nc1[nH]ccc1O + water, O → acetic acid, CC(=O)O + Nc1[nH]ccc1O | hydrolysis of the C(=O)-N bond | 25 | 18 |
| CC(=O)Nc1[nH]ccc1O + chlorine, ClCl → CC(=O)Nc1[nH]cc(Cl)c1O + hydrogen chloride, Cl | chlorination of the aromatic ring | -118 | -115 |
| CC(=O)Nc1[nH]ccc1[Si](C)(C)CNO + methane, C → ethane, CC + C[Si](C)(CNO)c1cc[nH]c1NC=O | exchange of groups with methane | 38 | 37 |
| CC(=O)Nc1[nH]ccc1[Si](C)(C)CNO + chlorine, ClCl → CC(=O)Nc1[nH]ccc1[Si](C)(CCl)CNO + hydrogen chloride, Cl | chlorination of a saturated carbon | -119 | -116 |
| CC(=O)Nc1[nH]ccc1[Si](C)(C)CNO + nitric acid, O[N+](=O)[O-] → CC(=O)Nc1[nH]cc([N+](=O)[O-])c1[Si](C)(C)CNO + water, O | nitration of the aromatic ring with nitric acid | -124 | -116 |
| CC(=O)Nc1[nH]ccc1[Si](C)(C)CNO + chlorine, ClCl → CC(=O)Nc1[nH]ccc1[Si](C)(C)C(Cl)NO + hydrogen chloride, Cl | chlorination of a saturated carbon | -134 | -131 |
| CC(=O)Nc1[nH]ccc1[Si](C)(C)CNO + chlorine, ClCl → CC(=O)Nc1[nH]c(Cl)cc1[Si](C)(C)CNO + hydrogen chloride, Cl | chlorination of the aromatic ring | -114 | -113 |
| CC(=O)Nc1[nH]ccc1[Si](C)(C)CNO + water, O → acetic acid, CC(=O)O + C[Si](C)(CNO)c1cc[nH]c1N | hydrolysis of the C(=O)-N bond | 31 | 22 |
| CC(=O)Nc1[nH]ccc1[Si](C)(C)CNO + nitric acid, O[N+](=O)[O-] → CC(=O)Nc1[nH]c([N+](=O)[O-])cc1[Si](C)(C)CNO + water, O | nitration of the aromatic ring with nitric acid | -133 | -127 |
| CC(=O)Nc1[nH]ccc1[Si](C)(C)CNO + chlorine, ClCl → CC(=O)Nc1[nH]cc(Cl)c1[Si](C)(C)CNO + hydrogen chloride, Cl | chlorination of the aromatic ring | -114 | -111 |